Distorted molecules, calculated positions (Å), displacements from the relaxed shape (Å), forces (eV/Å, ±0.009) and work on the way back, half of force times distance (eV). Atoms in the order of the SMILES, hydrogens last

O=N[C@@H](CCC(=O)O)C(F)(F)F

atom x y z dx dy dz Fx Fy Fz work
O1 -0.611 1.858 1.615 -0.075 0.092 -0.045 2.569 -3.557 0.142 0.263
N2 0.270 0.958 1.818 -0.143 -0.070 0.058 -1.914 2.478 -0.549 -0.034
C3 0.128 -0.325 0.982 -0.076 -0.065 -0.054 8.062 3.230 0.809 0.433
C4 0.924 -0.171 -0.350 0.080 -0.043 -0.004 -3.347 11.511 4.067 0.390
C5 0.108 0.932 -1.288 -0.001 0.095 -0.027 -1.139 -6.038 4.778 0.351
C6 -1.293 0.248 -1.584 -0.030 -0.107 0.058 4.888 8.599 -2.115 0.595
O7 -1.782 -0.723 -1.283 -0.040 -0.014 0.058 -2.802 -5.676 1.736 -0.146
O8 -1.805 1.237 -2.395 0.109 -0.028 -0.007 -2.497 -1.784 -0.102 0.111
C9 0.833 -1.346 1.769 -0.039 0.001 -0.082 2.976 -2.889 3.020 0.183
F10 0.569 -1.434 3.056 0.186 -0.055 -0.036 -2.931 0.940 1.707 0.329
F11 2.156 -1.243 1.902 -0.036 -0.071 -0.039 2.184 2.561 -1.691 0.097
F12 0.807 -2.609 1.383 0.147 -0.064 0.083 -2.222 -1.164 -2.166 0.216
H13 -0.781 -0.479 0.847 0.078 0.000 -0.118 -7.995 -1.823 -1.210 0.240
H14 1.891 0.147 -0.142 0.015 -0.053 0.082 1.646 0.594 0.322 -0.010
H15 0.911 -0.989 -0.723 0.050 0.131 0.073 -0.070 -10.027 -5.098 0.845
H16 0.583 0.916 -2.155 -0.087 -0.056 0.030 2.053 0.689 -3.865 0.167
H17 -0.015 1.843 -0.802 -0.022 0.013 0.023 -0.147 1.489 0.473 -0.017
H18 -2.707 0.872 -2.586 0.069 -0.014 0.011 0.685 0.867 -0.258 -0.016

Sum of the work: 3.996 eV. Energy above the relaxed shape: 3.718 eV

C#C[C@@H]1CC[C@H](c2cccs2)C1=O

atom x y z dx dy dz Fx Fy Fz work
C1 -2.680 2.065 0.981 0.001 -0.167 0.011 -11.389 5.028 -2.780 0.441
C2 -1.671 1.712 1.303 -0.036 -0.017 0.008 7.274 -3.059 1.569 0.099
C3 -0.518 1.073 1.525 -0.153 -0.044 -0.121 8.359 -1.370 2.468 0.759
C4 0.920 1.456 0.666 0.080 -0.098 -0.136 -4.849 8.204 7.791 1.126
C5 1.779 0.479 0.932 -0.016 0.117 0.029 2.180 -8.242 1.644 0.476
C6 0.847 -1.001 0.768 -0.025 -0.147 0.015 -3.780 12.172 -7.486 0.904
C7 0.541 -1.092 -0.615 0.066 0.021 0.064 -6.270 -3.635 -0.357 0.257
C8 -0.749 -1.594 -1.153 0.009 -0.158 0.023 2.440 2.302 -0.555 0.177
C9 -0.755 -1.580 -2.559 -0.003 0.060 0.026 2.752 -0.004 4.251 -0.051
C10 0.473 -1.354 -3.011 -0.012 0.115 0.121 0.669 -0.089 -2.705 0.173
S11 1.534 -0.913 -1.815 -0.113 0.143 0.128 4.588 0.427 -3.429 0.448
C12 -0.376 -0.605 1.286 0.005 -0.186 -0.225 -8.057 3.045 6.738 1.061
O13 -1.359 -1.189 1.855 -0.131 -0.041 -0.097 3.771 0.500 -2.577 0.132
H14 -3.589 2.625 0.918 0.017 -0.047 0.226 0.115 -0.429 -0.307 0.024
H15 -0.154 1.458 2.754 0.000 0.151 0.050 -0.924 -1.926 -3.256 0.227
H16 0.600 1.709 -0.235 0.075 0.016 -0.002 -0.621 0.739 -4.244 0.013
H17 1.499 2.623 1.239 0.223 0.138 0.085 -1.962 -3.039 -1.839 0.507
H18 2.342 0.509 0.057 -0.245 0.117 -0.101 2.698 -0.907 -0.708 0.348
H19 2.207 0.129 1.925 -0.056 -0.209 0.036 -0.046 1.931 -1.219 0.222
H20 1.262 -1.577 1.256 -0.015 0.183 0.055 7.369 -10.911 7.590 0.845
H21 -1.701 -1.503 -0.775 -0.066 0.028 -0.220 -1.595 -0.384 2.143 0.188
H22 -1.537 -1.760 -3.121 0.090 0.136 0.040 -3.715 -1.045 -2.640 0.291
H23 0.653 -1.578 -4.049 -0.124 -0.022 0.116 0.995 0.691 -0.093 0.075

Sum of the work: 8.740 eV. Energy above the relaxed shape: 9.099 eV

CN(C)NC(=S)NOC(F)(F)F

atom x y z dx dy dz Fx Fy Fz work
C1 1.493 -0.697 1.585 0.089 -0.041 0.140 -15.280 -11.937 -1.211 0.520
N2 0.516 0.240 1.404 0.091 -0.165 0.181 -3.629 4.526 -4.446 0.941
C3 0.430 1.334 2.391 0.033 -0.020 0.064 1.267 -5.284 1.583 -0.124
N4 0.868 1.063 0.154 0.147 -0.036 0.115 -8.770 -4.268 -1.402 0.648
C5 0.125 0.759 -1.180 -0.015 0.016 -0.042 6.769 4.313 0.277 0.022
S6 0.692 1.335 -2.722 0.086 -0.033 -0.143 -0.970 -0.685 2.847 0.234
N7 -0.738 -0.094 -0.897 0.098 0.127 0.055 -8.524 -5.605 1.793 0.724
O8 -1.782 -0.282 -1.992 0.034 -0.035 -0.042 -1.956 0.942 0.252 0.055
C9 -2.136 -1.521 -2.525 -0.292 -0.033 -0.002 12.575 0.413 4.274 1.847
F10 -0.660 -1.836 -3.131 0.031 -0.005 -0.066 -2.667 -0.242 0.656 0.062
F11 -2.174 -2.477 -1.626 -0.004 -0.048 0.012 -1.798 0.109 -0.378 0.001
F12 -2.813 -1.529 -3.503 -0.039 -0.092 -0.049 -4.474 0.263 -3.117 -0.152
H13 1.122 -1.151 2.422 -0.007 0.052 0.077 0.924 -1.685 2.624 -0.054
H14 1.394 -1.525 0.602 0.005 -0.190 0.005 0.109 1.979 2.838 0.181
H15 2.175 -0.278 1.388 -0.241 -0.026 -0.181 18.125 8.686 -2.719 2.051
H16 -0.238 1.968 2.019 0.113 -0.148 -0.108 -2.487 2.822 -1.024 0.294
H17 1.421 1.632 2.374 0.050 -0.206 -0.099 1.782 1.801 1.121 0.196
H18 0.111 0.832 3.335 -0.022 0.012 0.098 0.363 0.851 -0.400 0.018
H19 1.619 1.506 -0.105 0.002 -0.057 -0.057 5.999 2.728 -0.687 0.052
H20 -1.350 -0.128 0.066 -0.084 0.080 0.101 2.641 0.273 -2.880 0.245

Sum of the work: 7.764 eV. Energy above the relaxed shape: 8.428 eV